Isomers of C9H13NO2, computed (isolated molecules, 298.15 K, ±0.01 eV):

isomer	ΔH relative to the lowest isomer listed (eV)
CC(=O)O[C@H]1CCCC[C@H]1C#N	0.000
CC(=O)O[C@H]1CCCC[C@@H]1C#N	0.023